# Enthalpies of isomers of C14H21N2O2PS, computed (gas phase, 298.15 K, from a machine-learned potential, ±0.3 kcal/mol)

isomer                                             ΔH relative to the lowest isomer listed (kcal/mol)
C[P@@](CN[C@H]1CC[C@@H]2SCC[C@H]2C1)c1ncc(C=O)o1   0.0
C[P@@](CN[C@@H]1CC[C@H]2SCC[C@H]2C1)c1ncc(C=O)o1   0.6
C[P@@](CN[C@@H]1CC[C@H]2SCC[C@@H]2C1)c1ncc(C=O)o1  0.7
C[P@@](CN[C@H]1CC[C@H]2SCC[C@@H]2C1)c1ncc(C=O)o1   1.1